**Conformers (computed, isolated molecules, atoms numbered as in the SMILES, hydrogens last, ±0.1 kcal/mol)**

CN[C@]1(OC)[C@@H]([Si](C)(C)C)CO[C@@]1(S)NN:

{"conformer": "1", "shape": "C1-N2-C3-O4 -64°; N2-C3-O4-C5 -42°; C3-C6-Si7-C8 79°; O12-C13-S14-H36 168°; O12-C13-N15-N16 -45°", "relative_energy_kcal_per_mol": 0.00}
{"conformer": "2", "shape": "C1-N2-C3-O4 63°; N2-C3-O4-C5 45°; C3-C6-Si7-C8 55°; O12-C13-S14-H36 -105°; O12-C13-N15-N16 -169°", "relative_energy_kcal_per_mol": 0.61}
{"conformer": "3", "shape": "C1-N2-C3-O4 -51°; N2-C3-O4-C5 -49°; C3-C6-Si7-C8 -40°; O12-C13-S14-H36 -173°; O12-C13-N15-N16 -48°", "relative_energy_kcal_per_mol": 0.89}
{"conformer": "4", "shape": "C1-N2-C3-O4 82°; N2-C3-O4-C5 26°; C3-C6-Si7-C8 31°; O12-C13-S14-H36 -35°; O12-C13-N15-N16 -45°", "relative_energy_kcal_per_mol": 2.45}
{"conformer": "5", "shape": "C1-N2-C3-O4 67°; N2-C3-O4-C5 44°; C3-C6-Si7-C8 64°; O12-C13-S14-H36 58°; O12-C13-N15-N16 65°", "relative_energy_kcal_per_mol": 3.16}

CN[C@]1(OC)[C@H]2CCC[C@@H](C=O)CC[C@@H]2C[C@@]1(C#N)NN:

{"conformer": "1", "shape": "C1-N2-C3-O4 69°; N2-C3-O4-C5 40°; C9-C10-C11-O12 -120°; C16-C17-N20-N21 -169°; C17-N20-N21-H46 -71°", "relative_energy_kcal_per_mol": 0.00}
{"conformer": "2", "shape": "C1-N2-C3-O4 157°; N2-C3-O4-C5 -58°; C9-C10-C11-O12 7°; C16-C17-N20-N21 171°; C17-N20-N21-H46 149°", "relative_energy_kcal_per_mol": 0.13}
{"conformer": "3", "shape": "C1-N2-C3-O4 -73°; N2-C3-O4-C5 -30°; C9-C10-C11-O12 124°; C16-C17-N20-N21 -55°; C17-N20-N21-H46 91°", "relative_energy_kcal_per_mol": 0.96}
{"conformer": "4", "shape": "C1-N2-C3-O4 -73°; N2-C3-O4-C5 -29°; C9-C10-C11-O12 -133°; C16-C17-N20-N21 -57°; C17-N20-N21-H46 -84°", "relative_energy_kcal_per_mol": 1.76}
{"conformer": "5", "shape": "C1-N2-C3-O4 -62°; N2-C3-O4-C5 -53°; C9-C10-C11-O12 125°; C16-C17-N20-N21 -64°; C17-N20-N21-H46 155°", "relative_energy_kcal_per_mol": 1.91}